Computed conformers of O=C(OC[N+](=O)[O-])[C@@H](O)CO (gas phase, atoms numbered as in the SMILES, hydrogens last, machine-learned potential, ±0.4 kJ/mol)

{"conformer": "1", "shape": "O1-C2-O3-C4 3°; C2-O3-C4-N5 79°; O3-C4-N5-O6 178°; O1-C2-C8-O9 5°; C2-C8-O9-H15 -13°; hydrogen bond O9-H···O1 2.11 Å", "delta_e_kj_per_mol": 0.0}
{"conformer": "2", "shape": "O1-C2-O3-C4 6°; C2-O3-C4-N5 78°; O3-C4-N5-O6 -179°; O1-C2-C8-O9 156°; C2-C8-O9-H15 83°; hydrogen bond O9-H···O11 2.21 Å; hydrogen bond O11-H···O7 2.08 Å", "delta_e_kj_per_mol": 0.6}
{"conformer": "3", "shape": "O1-C2-O3-C4 -7°; C2-O3-C4-N5 -78°; O3-C4-N5-O6 -176°; O1-C2-C8-O9 -12°; C2-C8-O9-H15 16°; hydrogen bond O9-H···O1 2.14 Å", "delta_e_kj_per_mol": 4.1}
{"conformer": "4", "shape": "O1-C2-O3-C4 -8°; C2-O3-C4-N5 -78°; O3-C4-N5-O6 -1°; O1-C2-C8-O9 -24°; C2-C8-O9-H15 26°; hydrogen bond O9-H···O1 2.19 Å; hydrogen bond O11-H···O6 2.15 Å", "delta_e_kj_per_mol": 5.2}
{"conformer": "5", "shape": "O1-C2-O3-C4 6°; C2-O3-C4-N5 79°; O3-C4-N5-O6 175°; O1-C2-C8-O9 -3°; C2-C8-O9-H15 2°; hydrogen bond O9-H···O1 2.11 Å", "delta_e_kj_per_mol": 6.6}